Calculated positions (Å), relaxed molecules. Atoms in no particular order

Positions:
C1 1.291 0.383 -1.037
C2 -0.629 -1.659 0.826
S3 -1.485 -0.098 1.137
H4 -0.968 -2.397 1.551
H5 0.146 2.572 -2.279
H6 -1.479 -0.683 3.474
H7 -0.772 2.331 -0.797
H8 1.352 1.033 -0.164
S9 1.172 -1.629 0.948
C10 -1.051 0.114 2.869
H11 0.031 0.132 2.984
C12 1.661 -1.052 -0.693
H13 1.255 -1.730 -1.442
H14 -0.922 -1.979 -0.172
H15 -1.465 1.067 3.190
H16 2.744 -1.169 -0.684
C17 -0.077 0.530 -1.676
H18 -1.522 1.943 -2.365
C19 -0.596 1.936 -1.797
H20 2.002 0.779 -1.771
O21 -0.693 -0.424 -2.097

Bonds of each atom but hydrogen, with their lengths:
C1: H8 1.090, C12 1.521, C17 1.517, H20 1.096
C2: S3 1.807, H4 1.089, S9 1.805, H14 1.088
S3: C2 1.807, C10 1.798
S9: C2 1.805, C12 1.807
C10: S3 1.798, H6 1.088, H11 1.088, H15 1.087
C12: C1 1.521, S9 1.807, H13 1.089, H16 1.089
C17: C1 1.517, C19 1.504, O21 1.211
C19: H5 1.090, H7 1.089, C17 1.504, H18 1.086
O21: C17 1.211

Double bond: C17=O21

SMILES: CSCSCCC(C)=O

Atoms in the order of the SMILES: C10, S3, C2, S9, C12, C1, C17, C19, O21

---

Positions:
N1 0.620 -0.713 3.608
H2 0.252 -1.099 -3.248
H3 -0.341 3.033 -1.470
C4 0.275 -0.422 0.823
H5 1.419 1.396 1.123
C6 -0.252 -1.515 1.513
C7 -0.055 -1.613 2.881
C8 -0.626 2.082 -1.022
H9 1.378 1.377 -0.941
C10 0.415 1.017 -1.305
C11 0.071 -0.301 -0.650
H12 0.506 0.894 -2.381
F13 -1.837 1.700 -1.582
C14 1.120 0.329 2.945
H15 -1.367 -0.454 -2.925
H16 -0.789 2.216 0.046
N17 -0.409 -1.317 -1.251
H18 -1.099 -2.201 -2.994
C19 -0.669 -1.256 -2.681
H20 -0.803 -2.269 0.972
C21 0.976 0.519 1.574
H22 1.666 1.053 3.536
H23 -0.458 -2.455 3.428

Bonds of each atom but hydrogen, with their lengths:
N1: C7 1.339, C14 1.332
C4: C6 1.396, C11 1.492, C21 1.393
C6: C4 1.396, C7 1.386, H20 1.079
C7: N1 1.339, C6 1.386, H23 1.082
C8: H3 1.089, C10 1.516, F13 1.388, H16 1.089
C10: C8 1.516, H9 1.091, C11 1.511, H12 1.087
C11: C4 1.492, C10 1.511, N17 1.274
F13: C8 1.388
C14: N1 1.332, C21 1.392, H22 1.082
N17: C11 1.274, C19 1.455
C19: H2 1.093, H15 1.091, N17 1.455, H18 1.084
C21: C4 1.393, H5 1.081, C14 1.392

Double bond: C11=N17
Aromatic bonds: N1:C7, N1:C14, C4:C6, C4:C21, C6:C7, C14:C21

SMILES: C/N=C(\CCF)c1ccncc1

Atoms in the order of the SMILES: C19, N17, C11, C10, C8, F13, C4, C6, C7, N1, C14, C21

---

Positions:
H1 -2.922 -1.827 -2.246
O2 2.979 0.374 -1.817
H3 3.472 2.433 0.126
H4 -1.116 -0.172 -2.138
H5 -4.511 -3.254 -1.210
C6 -1.586 -0.505 -1.220
C7 2.944 2.392 1.079
C8 -3.247 -1.893 -0.129
N9 1.156 1.765 -1.763
C10 -0.014 0.969 0.106
O11 -0.828 2.819 -1.282
C12 -1.173 0.009 0.006
H13 4.684 0.026 1.899
C14 -2.828 -1.373 1.096
H15 -3.308 -1.704 2.009
C16 -2.611 -1.443 -1.283
H17 4.336 0.002 0.151
C18 -1.806 -0.435 1.164
C19 -4.360 -2.899 -0.192
H20 1.276 -0.810 -0.001
H21 -0.115 1.535 1.035
C22 1.967 0.752 -1.278
P23 2.407 0.688 1.514
H24 -4.144 -3.761 0.439
H25 -1.497 -0.044 2.124
C26 3.945 -0.230 1.139
H27 -5.297 -2.465 0.156
C28 1.364 0.275 0.021
H29 3.753 -1.300 1.206
H30 1.381 2.289 -2.595
H31 3.612 2.745 1.864
H32 2.087 3.065 1.050
C33 -0.001 1.980 -1.034

Bonds of each atom but hydrogen, with their lengths:
O2: C22 1.207
C6: H4 1.084, C12 1.392, C16 1.391
C7: H3 1.090, P23 1.839, H31 1.090, H32 1.090
C8: C14 1.395, C16 1.392, C19 1.502
N9: C22 1.385, H30 1.009, C33 1.384
C10: C12 1.508, H21 1.093, C28 1.545, C33 1.524
O11: C33 1.204
C12: C6 1.392, C10 1.508, C18 1.392
C14: C8 1.395, H15 1.083, C18 1.389
C16: H1 1.082, C6 1.391, C8 1.392
C18: C12 1.392, C14 1.389, H25 1.082
C19: H5 1.089, C8 1.502, H24 1.090, H27 1.090
C22: O2 1.207, N9 1.385, C28 1.509
P23: C7 1.839, C26 1.830, C28 1.867
C26: H13 1.091, H17 1.088, P23 1.830, H29 1.089
C28: C10 1.545, H20 1.089, C22 1.509, P23 1.867
C33: N9 1.384, C10 1.524, O11 1.204

Double bonds: O2=C22, O11=C33
Aromatic bonds: C6:C12, C6:C16, C8:C14, C8:C16, C12:C18, C14:C18

SMILES: Cc1ccc([C@@H]2C(=O)NC(=O)[C@H]2P(C)C)cc1

Atoms in the order of the SMILES: C19, C8, C16, C6, C12, C10, C33, O11, N9, C22, O2, C28, P23, C26, C7, C18, C14

---

Positions:
C1 -0.317 -0.305 2.569
H2 -1.087 -0.695 0.134
H3 0.546 1.888 0.117
C4 0.517 0.691 1.896
H5 -1.176 0.525 -1.164
O6 1.545 0.526 -1.836
C7 -0.556 0.112 -0.369
C8 -1.350 2.004 0.952
H9 1.100 -2.132 -2.821
H10 -0.357 -2.425 -1.835
C11 0.237 -1.672 -2.344
H12 0.706 1.518 2.578
S13 0.900 -0.557 -1.151
N14 -2.296 2.612 1.218
H15 -0.347 -1.117 -3.071
C16 -0.158 1.219 0.616
O17 1.630 -1.317 -0.178
H18 1.465 0.225 1.637
N19 -1.001 -1.102 3.051

Bonds of each atom but hydrogen, with their lengths:
C1: C4 1.463, N19 1.156
C4: C1 1.463, H12 1.088, C16 1.540, H18 1.088
O6: S13 1.435
C7: H2 1.089, H5 1.089, S13 1.783, C16 1.534
C8: N14 1.156, C16 1.466
C11: H9 1.088, H10 1.086, S13 1.762, H15 1.085
S13: O6 1.435, C7 1.783, C11 1.762, O17 1.434
N14: C8 1.156
C16: H3 1.092, C4 1.540, C7 1.534, C8 1.466
O17: S13 1.434
N19: C1 1.156

Double bonds: O6=S13, S13=O17
Triple bonds: C1#N19, C8#N14

SMILES: CS(=O)(=O)C[C@@H](C#N)CC#N

Atoms in the order of the SMILES: C11, S13, O6, O17, C7, C16, C8, N14, C4, C1, N19